Enthalpies of homolysis of CC(CCS)c1ccccc1 (calculated, isolated molecules, 298.15 K, machine-learned potential, ±0.02 eV)

bond: radicals formed, enthalpy of homolysis (eV)
C-C: methyl radical ([CH3]) + SCC[CH]c1ccccc1, 3.375
C-C: C[CH]c1ccccc1 + [CH2]CS, 3.312
C-C: [CH2]C(C)c1ccccc1 + [CH2]S, 3.661
C-S: [CH2]CC(C)c1ccccc1 + sulfanyl radical ([SH]), 3.273
C-C: C[CH]CCS + phenyl radical ([c]1ccccc1), 4.420
C-H: [CH2]C(CCS)c1ccccc1 + hydrogen atom ([H]), 4.399
C-H: C[C](CCS)c1ccccc1 + hydrogen atom ([H]), 3.802
C-H: CC([CH]CS)c1ccccc1 + hydrogen atom ([H]), 4.255
C-H: CC(C[CH]S)c1ccccc1 + hydrogen atom ([H]), 4.081
S-H: CC(CC[S])c1ccccc1 + hydrogen atom ([H]), 3.761
C-H: CC(CCS)c1[c]cccc1 + hydrogen atom ([H]), 4.869
C-H: CC(CCS)c1c[c]ccc1 + hydrogen atom ([H]), 4.878
C-H: CC(CCS)c1cc[c]cc1 + hydrogen atom ([H]), 4.895